## Conformers (calculated, gas phase, atoms numbered as in the SMILES, hydrogens last, machine-learned potential, ±0.1 kcal/mol)

### FC(F)c1ncnnc1C[C@@H]1C[C@H]2CCNC[C@H]2N1

conformer,shape,relative energy (kcal/mol)
1,F1-C2-C4-N5 112°; N8-C9-C10-C11 82°; C9-C10-C11-C12 -176°; C12 on C13 equatorial; N19 on C18 axial,0.00
2,F1-C2-C4-N5 126°; N8-C9-C10-C11 12°; C9-C10-C11-C12 177°; C12 on C13 axial; N19 on C18 equatorial,0.78
3,F1-C2-C4-N5 -125°; N8-C9-C10-C11 87°; C9-C10-C11-C12 -62°; C12 on C13 equatorial; N19 on C18 axial,0.89
4,F1-C2-C4-N5 124°; N8-C9-C10-C11 47°; C9-C10-C11-C12 167°; C12 on C13 axial; N19 on C18 equatorial,1.24
5,F1-C2-C4-N5 115°; N8-C9-C10-C11 88°; C9-C10-C11-C12 -70°; C12 on C13 axial; N19 on C18 equatorial,1.27

### FC(F)c1ncnnc1CNc1nccnn1

conformer,shape,relative energy (kcal/mol)
1,F1-C2-C4-N5 123°; N8-C9-C10-N11 60°; C9-C10-N11-C12 66°; C10-N11-C12-N13 -169°,0.00
2,F1-C2-C4-N5 -127°; N8-C9-C10-N11 -7°; C9-C10-N11-C12 171°; C10-N11-C12-N13 -174°,0.54
3,F1-C2-C4-N5 -115°; N8-C9-C10-N11 23°; C9-C10-N11-C12 62°; C10-N11-C12-N13 -168°,0.58
4,F1-C2-C4-N5 129°; N8-C9-C10-N11 25°; C9-C10-N11-C12 63°; C10-N11-C12-N13 14°,1.16
5,F1-C2-C4-N5 117°; N8-C9-C10-N11 59°; C9-C10-N11-C12 69°; C10-N11-C12-N13 12°,1.77

### FC(F)c1ncsn1

conformer,shape,relative energy (kcal/mol)
1,F1-C2-C4-N5 60°,0.00
2,F1-C2-C4-N5 123°,0.74

### FC(F)c1nnc(Oc2ccccc2S)s1

conformer,shape,relative energy (kcal/mol)
1,F1-C2-C4-N5 -118°; N6-C7-O8-C9 169°; C7-O8-C9-C10 98°; C13-C14-S15-H22 162°,0.00
2,F1-C2-C4-N5 -118°; N6-C7-O8-C9 2°; C7-O8-C9-C10 108°; C13-C14-S15-H22 -117°,0.21
3,F1-C2-C4-N5 -118°; N6-C7-O8-C9 -6°; C7-O8-C9-C10 95°; C13-C14-S15-H22 155°,0.42
4,F1-C2-C4-N5 -122°; N6-C7-O8-C9 3°; C7-O8-C9-C10 -85°; C13-C14-S15-H22 9°,0.58

### FC(F)c1nncnc1Cl

conformer,shape,relative energy (kcal/mol)
1,F1-C2-C4-N5 121°,0.00
2,F1-C2-C4-N5 13°,2.05

### FC(F)c1nnoc1CCC1CCCCC1

conformer,shape,relative energy (kcal/mol)
1,F1-C2-C4-N5 -94°; O7-C8-C9-C10 73°; C8-C9-C10-C11 65°; C9-C10-C11-C12 -172°; C10 on C11 equatorial,0.00
2,F1-C2-C4-N5 -93°; O7-C8-C9-C10 63°; C8-C9-C10-C11 60°; C9-C10-C11-C12 -173°; C10 on C11 equatorial,0.01
3,F1-C2-C4-N5 111°; O7-C8-C9-C10 90°; C8-C9-C10-C11 -57°; C9-C10-C11-C12 178°; C10 on C11 equatorial,0.63
4,F1-C2-C4-N5 117°; O7-C8-C9-C10 76°; C8-C9-C10-C11 -176°; C9-C10-C11-C12 174°; C10 on C11 equatorial,0.78
5,F1-C2-C4-N5 122°; O7-C8-C9-C10 70°; C8-C9-C10-C11 -176°; C9-C10-C11-C12 174°; C10 on C11 equatorial,0.80